Computed bonds broken and formed (isolated molecules, 298.15 K, bond dissociation enthalpies in kJ/mol, ±2 kJ/mol)

N#CCC(O)C(=O)CO + chlorine, ClCl -> N#CCCl + O=C(CO)C(O)Cl
Broken: C-C in N#CCC(O)C(=O)CO 264.8, Cl-Cl in chlorine, ClCl 242.0
Formed: C-Cl in N#CCCl 297.3, C-Cl in O=C(CO)C(O)Cl 277.2
ΔH = 506.8 - 574.5 = -67.7 kJ/mol

NCC(O)C(=O)CO + hydrogen chloride, Cl -> NCC(O)(Cl)C(=O)CO + hydrogen, [H][H]
Broken: C-H in NCC(O)C(=O)CO 335.9, Cl-H in hydrogen chloride, Cl 431.1
Formed: C-Cl in NCC(O)(Cl)C(=O)CO 278.9, H-H in hydrogen, [H][H] 435.4
ΔH = 767.0 - 714.3 = 52.7 kJ/mol